Tautomers, computed (gas phase, 298.15 K, from a machine-learned potential, ±3 kJ/mol)

tautomer A: tautomer B; ΔH (A to B) (kJ/mol); ΔG (A to B) (kJ/mol); B at equilibrium (%)
C=CC(SC=Cc1ccco1)C(N)=O: C=CC(SC=Cc1ccco1)=C(N)O; 53.8; 54.3; <1
C=CC(SC=Cc1ccco1)C(N)=O: C=CC(SC=Cc1ccco1)C(=N)O; 55.0; 55.0; <1
C=CC(SC=Cc1ccncc1)C(=O)OC: C=CC(SC=Cc1ccncc1)=C(O)OC; 65.6; 66.4; <1